Calculated conformers (gas phase, atoms numbered as in the SMILES, hydrogens last, from a machine-learned potential, ±0.4 kJ/mol)

NN[C@@H]1CN[C@](N)(CCCOC(=O)c2cccnn2)S1

conformer: shape | ΔE (kJ/mol)
- 1: H21-N1-N2-C3 99°; N1-N2-C3-C4 56°; N5-C6-N7-H28 73°; N5-C6-C8-C9 -51°; C6-C8-C9-C10 -125°; hydrogen bond N1-H···O13 2.09 Å | 0.00
- 2: H21-N1-N2-C3 78°; N1-N2-C3-C4 66°; N5-C6-N7-H28 60°; N5-C6-C8-C9 62°; C6-C8-C9-C10 -162° | 15.86
- 3: H21-N1-N2-C3 -38°; N1-N2-C3-C4 171°; N5-C6-N7-H28 -76°; N5-C6-C8-C9 -176°; C6-C8-C9-C10 -175° | 15.93
- 4: H21-N1-N2-C3 -165°; N1-N2-C3-C4 61°; N5-C6-N7-H28 -70°; N5-C6-C8-C9 65°; C6-C8-C9-C10 -65° | 17.85
- 5: H21-N1-N2-C3 -80°; N1-N2-C3-C4 179°; N5-C6-N7-H28 71°; N5-C6-C8-C9 -174°; C6-C8-C9-C10 -176° | 26.77

NN[C@@H]1CN[C@@H](NO)[C@@H]2C[C@@H](O)[C@]12NO

- 1: H16-N1-N2-C3 -148°; N1-N2-C3-C4 -169°; N5-C6-N7-O8 57°; C6-N7-O8-H25 125°; C10-C11-O12-H30 53° | 0.00
- 2: H16-N1-N2-C3 35°; N1-N2-C3-C4 -57°; N5-C6-N7-O8 -79°; C6-N7-O8-H25 101°; C10-C11-O12-H30 82°; hydrogen bond O12-H···O15 1.98 Å | 5.25
- 3: H16-N1-N2-C3 -86°; N1-N2-C3-C4 -79°; N5-C6-N7-O8 -57°; C6-N7-O8-H25 -124°; C10-C11-O12-H30 158° | 10.51
- 4: H16-N1-N2-C3 32°; N1-N2-C3-C4 -64°; N5-C6-N7-O8 -165°; C6-N7-O8-H25 -125°; C10-C11-O12-H30 55°; hydrogen bond O12-H···O15 2.00 Å | 14.22
- 5: H16-N1-N2-C3 -73°; N1-N2-C3-C4 76°; N5-C6-N7-O8 58°; C6-N7-O8-H25 125°; C10-C11-O12-H30 178°; hydrogen bond O15-H···O12 2.13 Å | 15.36

NN[C@@H]1CN[C@@H](NO)[C@@H]2C[C@H](O)[C@@]12NO

- 1: H16-N1-N2-C3 -149°; N1-N2-C3-C4 -56°; N5-C6-N7-O8 -61°; C6-N7-O8-H25 -124°; C10-C11-O12-H30 168°; N2 on C3 equatorial; N7 on C6 equatorial; C10 on C9 equatorial; C11 on C13 equatorial; N14 on C13 axial; hydrogen bond N2-H···O15 2.15 Å; hydrogen bond O15-H···O12 2.19 Å | 0.00
- 2: H16-N1-N2-C3 86°; N1-N2-C3-C4 -67°; N5-C6-N7-O8 -56°; C6-N7-O8-H25 38°; C10-C11-O12-H30 -96°; N2 on C3 equatorial; N7 on C6 equatorial; C10 on C9 equatorial; C11 on C13 equatorial; N14 on C13 axial; hydrogen bond O8-H···N5 2.17 Å; hydrogen bond O12-H···O15 1.88 Å | 1.00
- 3: H16-N1-N2-C3 -152°; N1-N2-C3-C4 51°; N5-C6-N7-O8 -61°; C6-N7-O8-H25 -123°; C10-C11-O12-H30 57°; N2 on C3 equatorial; N7 on C6 equatorial; C10 on C9 equatorial; C11 on C13 equatorial; N14 on C13 axial; hydrogen bond N1-H···O15 2.03 Å; hydrogen bond O15-H···O12 1.94 Å | 5.13
- 4: H16-N1-N2-C3 87°; N1-N2-C3-C4 -67°; N5-C6-N7-O8 -56°; C6-N7-O8-H25 70°; C10-C11-O12-H30 -99°; N2 on C3 equatorial; N7 on C6 equatorial; C10 on C9 equatorial; C11 on C13 equatorial; N14 on C13 axial; hydrogen bond O12-H···O15 1.88 Å | 6.82
- 5: H16-N1-N2-C3 93°; N1-N2-C3-C4 -60°; N5-C6-N7-O8 -57°; C6-N7-O8-H25 38°; C10-C11-O12-H30 73°; N2 on C3 equatorial; N7 on C6 equatorial; C10 on C9 equatorial; C11 on C13 equatorial; N14 on C13 axial; hydrogen bond N2-H···O15 2.16 Å; hydrogen bond O8-H···N5 2.16 Å; hydrogen bond O15-H···O12 1.93 Å | 13.13

NN[C@@H]1CN[C@@H](S(N)(=O)=O)[C@@H]1S(=O)(=O)Nc1cccnn1

- 1: H22-N1-N2-C3 -26°; N1-N2-C3-C4 48°; N5-C6-S7-N8 79°; C6-S7-N8-H30 -131°; C6-C11-S12-O13 -35°; hydrogen bond N1-H···N5 2.24 Å; hydrogen bond N8-H···N21 2.02 Å; hydrogen bond N15-H···O10 1.96 Å | 0.00
- 2: H22-N1-N2-C3 -110°; N1-N2-C3-C4 43°; N5-C6-S7-N8 68°; C6-S7-N8-H30 -114°; C6-C11-S12-O13 -169°; hydrogen bond N8-H···N21 2.04 Å; hydrogen bond N15-H···O10 1.88 Å | 0.97
- 3: H22-N1-N2-C3 -90°; N1-N2-C3-C4 -61°; N5-C6-S7-N8 -159°; C6-S7-N8-H30 115°; C6-C11-S12-O13 -177°; hydrogen bond N2-H···O13 2.18 Å; hydrogen bond N8-H···N21 2.04 Å | 13.02
- 4: H22-N1-N2-C3 -35°; N1-N2-C3-C4 -67°; N5-C6-S7-N8 -70°; C6-S7-N8-H30 59°; C6-C11-S12-O13 175°; hydrogen bond N5-H···O9 2.22 Å | 18.97
- 5: H22-N1-N2-C3 157°; N1-N2-C3-C4 -65°; N5-C6-S7-N8 -61°; C6-S7-N8-H30 54°; C6-C11-S12-O13 -28°; hydrogen bond N2-H···O14 2.24 Å; hydrogen bond N15-H···O10 2.11 Å | 19.99

NN[C@@H]1CN[C@@H](S(N)(=O)=O)[C@H]1S(=O)(=O)Nc1cccnn1

- 1: H22-N1-N2-C3 95°; N1-N2-C3-C4 75°; N5-C6-S7-N8 72°; C6-S7-N8-H30 93°; C6-C11-S12-O13 -162°; hydrogen bond N8-H···O14 2.15 Å; hydrogen bond N15-H···O10 1.99 Å | 0.00
- 2: H22-N1-N2-C3 -26°; N1-N2-C3-C4 48°; N5-C6-S7-N8 179°; C6-S7-N8-H30 -72°; C6-C11-S12-O13 -53°; hydrogen bond N1-H···N21 2.15 Å; hydrogen bond N8-H···O14 2.16 Å | 2.86
- 3: H22-N1-N2-C3 84°; N1-N2-C3-C4 -74°; N5-C6-S7-N8 71°; C6-S7-N8-H30 92°; C6-C11-S12-O13 -164°; hydrogen bond N8-H···O14 2.08 Å; hydrogen bond N15-H···O9 1.99 Å | 6.78
- 4: H22-N1-N2-C3 85°; N1-N2-C3-C4 -153°; N5-C6-S7-N8 -174°; C6-S7-N8-H30 129°; C6-C11-S12-O13 -57°; hydrogen bond N8-H···O14 2.21 Å | 7.34
- 5: H22-N1-N2-C3 -100°; N1-N2-C3-C4 58°; N5-C6-S7-N8 60°; C6-S7-N8-H30 103°; C6-C11-S12-O13 -40°; hydrogen bond N8-H···N21 2.02 Å; hydrogen bond N15-H···O9 1.94 Å | 15.62

NN[C@@H]1CN[C@H]2CCN[C@]21CCc1ncccn1

- 1: H19-N1-N2-C3 87°; N1-N2-C3-C4 -75°; N9-C10-C11-C12 62°; C10-C11-C12-C13 175°; C11-C12-C13-N14 95° | 0.00
- 2: H19-N1-N2-C3 -154°; N1-N2-C3-C4 -69°; N9-C10-C11-C12 56°; C10-C11-C12-C13 73°; C11-C12-C13-N14 81° | 2.33
- 3: H19-N1-N2-C3 -155°; N1-N2-C3-C4 -69°; N9-C10-C11-C12 67°; C10-C11-C12-C13 -177°; C11-C12-C13-N14 179° | 5.77
- 4: H19-N1-N2-C3 -94°; N1-N2-C3-C4 -165°; N9-C10-C11-C12 -67°; C10-C11-C12-C13 174°; C11-C12-C13-N14 -79° | 7.14
- 5: H19-N1-N2-C3 158°; N1-N2-C3-C4 -69°; N9-C10-C11-C12 -56°; C10-C11-C12-C13 -177°; C11-C12-C13-N14 -78° | 12.51